# Geometry and vibrations (computed, gas phase, Å, at the energy minimum)

## O=[N+]([O-])c1ccc(-c2ncccn2)cc1, C10H7N3O2

Harmonic vibrations (cm^-1): 34, 55, 56, 122, 147, 257, 259, 278, 401, 418, 441, 445, 490, 536, 552, 631, 648, 692, 699, 760, 782, 814, 826, 860, 869, 896, 1000, 1006, 1008, 1011, 1011, 1034, 1070, 1111, 1111, 1119, 1134, 1191, 1216, 1278, 1325, 1348, 1348, 1386, 1432, 1456, 1476, 1535, 1584, 1609, 1621, 1650, 1656, 3178, 3181, 3223, 3224, 3226, 3239, 3240
Zero-point energy: 4.352 eV
Entropy at 298.15 K (vibrations below 60 cm^-1 counted as 60): 441.7 J/(mol K)
Rotational constants (GHz): 2.423, 0.272, 0.245

22
O=[N+]([O-])c1ccc(-c2ncccn2)cc1
O 0.82 4.13 -2.69
N -0.19 3.46 -2.57
O -1.25 3.69 -3.13
C -0.12 2.28 -1.70
C 1.07 1.98 -1.07
C 1.13 0.87 -0.24
C -0.00 0.07 -0.06
C 0.06 -1.12 0.83
N 1.23 -1.37 1.43
C 1.27 -2.44 2.22
C 0.17 -3.26 2.43
C -0.99 -2.90 1.76
N -1.06 -1.84 0.96
C -1.19 0.40 -0.71
C -1.26 1.51 -1.53
H 1.93 2.61 -1.23
H 2.04 0.61 0.26
H 2.22 -2.64 2.71
H 0.22 -4.12 3.07
H -1.89 -3.49 1.86
H -2.06 -0.23 -0.55
H -2.17 1.78 -2.05

## C=CCC(=O)[C@@H](O)C#N, C6H7NO2

Harmonic vibrations (cm^-1): 46, 74, 91, 141, 192, 250, 309, 386, 408, 442, 470, 542, 585, 603, 728, 824, 914, 962, 966, 976, 1021, 1090, 1151, 1191, 1232, 1292, 1313, 1331, 1354, 1431, 1456, 1472, 1690, 1784, 2290, 3035, 3050, 3118, 3148, 3160, 3245, 3684
Zero-point energy: 3.313 eV
Entropy at 298.15 K (vibrations below 60 cm^-1 counted as 60): 402.0 J/(mol K)
Rotational constants (GHz): 2.006, 1.444, 1.001

16
C=CCC(=O)[C@@H](O)C#N
C -1.51 1.60 -0.77
C -0.26 1.60 -0.30
C 0.16 0.87 0.94
C 1.04 -0.31 0.65
O 2.10 -0.53 1.19
C 0.57 -1.33 -0.42
O 1.47 -2.39 -0.51
C -0.79 -1.78 -0.08
N -1.87 -2.08 0.20
H -1.76 2.13 -1.68
H -2.30 1.06 -0.27
H 0.51 2.15 -0.83
H 0.71 1.52 1.62
H -0.73 0.49 1.46
H 0.51 -0.79 -1.37
H 2.14 -2.21 0.16

## CC(C)(C)[C@@H]1CCC[C@@H](O[N+](=O)[O-])C1, C10H19NO3

Harmonic vibrations (cm^-1): 21, 45, 73, 94, 141, 190, 213, 247, 252, 262, 277, 280, 321, 336, 360, 393, 410, 444, 477, 492, 520, 560, 658, 734, 765, 775, 821, 855, 876, 895, 910, 919, 946, 949, 957, 961, 973, 1022, 1038, 1056, 1072, 1083, 1118, 1145, 1179, 1209, 1230, 1265, 1280, 1282, 1302, 1314, 1336, 1345, 1370, 1378, 1391, 1395, 1402, 1404, 1408, 1411, 1431, 1479, 1486, 1490, 1492, 1498, 1499, 1506, 1515, 1518, 1528, 1691, 2995, 3019, 3027, 3029, 3033, 3037, 3041, 3042, 3087, 3096, 3098, 3099, 3101, 3104, 3105, 3110, 3113, 3119, 3125
Zero-point energy: 7.895 eV
Entropy at 298.15 K (vibrations below 60 cm^-1 counted as 60): 494.0 J/(mol K)
Rotational constants (GHz): 0.986, 0.468, 0.384

33
CC(C)(C)[C@@H]1CCC[C@@H](O[N+](=O)[O-])C1
C -1.17 0.14 -2.31
C -1.44 -0.39 -0.90
C -1.88 -1.85 -1.03
C -2.59 0.40 -0.28
C -0.15 -0.31 -0.05
C -0.27 -0.91 1.35
C 1.07 -0.91 2.08
C 1.64 0.50 2.18
C 1.72 1.17 0.83
O 2.76 0.42 0.12
N 3.30 1.07 -0.99
O 4.08 0.39 -1.59
O 2.94 2.20 -1.22
C 0.41 1.11 0.07
H -0.97 1.21 -2.31
H -2.04 -0.03 -2.94
H -0.32 -0.37 -2.76
H -1.06 -2.47 -1.42
H -2.72 -1.93 -1.72
H -2.20 -2.28 -0.08
H -3.48 0.31 -0.90
H -2.36 1.47 -0.21
H -2.84 0.04 0.72
H 0.60 -0.91 -0.59
H -0.65 -1.93 1.30
H -0.99 -0.33 1.94
H 0.96 -1.34 3.08
H 1.77 -1.55 1.54
H 0.98 1.11 2.80
H 2.62 0.50 2.65
H 2.07 2.20 0.92
H 0.55 1.56 -0.91
H -0.30 1.74 0.61

## CO/C(C[C@@H]1CO1)=N/CC(=O)O, C7H11NO4

Harmonic vibrations (cm^-1): 37, 49, 63, 68, 118, 121, 200, 208, 268, 280, 283, 348, 426, 462, 501, 573, 630, 642, 726, 780, 801, 856, 886, 896, 942, 978, 1000, 1045, 1102, 1110, 1132, 1165, 1177, 1185, 1229, 1237, 1246, 1257, 1288, 1306, 1339, 1381, 1436, 1452, 1465, 1476, 1484, 1496, 1512, 1535, 1745, 1848, 3044, 3057, 3073, 3102, 3116, 3130, 3137, 3150, 3175, 3214, 3579
Zero-point energy: 5.056 eV
Entropy at 298.15 K (vibrations below 60 cm^-1 counted as 60): 469.6 J/(mol K)
Rotational constants (GHz): 1.104, 0.627, 0.433

23
CO/C(C[C@@H]1CO1)=N/CC(=O)O
C -0.66 -2.01 -2.09
O 0.19 -0.88 -1.91
C 0.35 -0.46 -0.64
C 1.19 0.78 -0.60
C 0.35 2.00 -0.88
C 0.58 3.26 -0.18
O -0.51 2.41 0.18
N -0.21 -1.07 0.32
C -0.04 -0.57 1.68
C -0.82 -1.45 2.66
O -0.81 -1.25 3.84
O -1.50 -2.45 2.09
H -0.67 -2.19 -3.16
H -1.66 -1.81 -1.73
H -0.25 -2.88 -1.57
H 1.65 0.88 0.38
H 1.97 0.69 -1.35
H -0.12 2.02 -1.86
H 1.38 3.31 0.55
H 0.30 4.19 -0.65
H 1.00 -0.59 2.00
H -0.41 0.45 1.79
H -1.32 -2.38 1.14

## CO/C(C[C@@H]1CO1)=N\CC(=O)O, C7H11NO4

Harmonic vibrations (cm^-1): 31, 58, 65, 93, 125, 136, 149, 213, 247, 260, 319, 365, 398, 486, 544, 570, 609, 640, 753, 776, 784, 854, 867, 895, 931, 982, 993, 1048, 1096, 1113, 1128, 1169, 1174, 1181, 1200, 1232, 1238, 1250, 1299, 1313, 1350, 1378, 1433, 1446, 1455, 1484, 1490, 1515, 1523, 1535, 1733, 1849, 3052, 3053, 3077, 3096, 3125, 3127, 3140, 3145, 3175, 3226, 3586
Zero-point energy: 5.057 eV
Entropy at 298.15 K (vibrations below 60 cm^-1 counted as 60): 466.8 J/(mol K)
Rotational constants (GHz): 1.574, 0.515, 0.441

23
CO/C(C[C@@H]1CO1)=N\CC(=O)O
C 2.39 -0.55 1.04
O 1.50 -0.57 -0.08
C 0.17 -0.56 0.11
C -0.40 -0.56 1.50
C -0.56 0.82 2.08
C -0.94 1.97 1.27
O 0.42 1.80 1.72
N -0.61 -0.54 -0.89
C -0.02 -0.50 -2.21
C -1.10 -0.48 -3.28
O -0.85 -0.44 -4.45
O -2.35 -0.51 -2.81
H 2.33 -1.48 1.60
H 2.19 0.31 1.67
H 3.38 -0.46 0.61
H -1.38 -1.04 1.45
H 0.22 -1.16 2.17
H -0.82 0.84 3.14
H -1.08 1.84 0.21
H -1.46 2.80 1.74
H 0.62 0.37 -2.36
H 0.61 -1.38 -2.40
H -2.26 -0.54 -1.84